Bond lengths and angles (computed, gas phase, atoms numbered as in the SMILES, hydrogens last):

**FC(F)[C@@]1(/N=C\C2CC2)CCCNC1**

| bond | length (Å) |
| --- | --- |
| F1-C2 | 1.361 |
| C2-F3 | 1.362 |
| C2-C4 | 1.518 |
| C4-N5 | 1.468 |
| N5=C6 | 1.273 |
| C6-C7 | 1.475 |
| C7-C8 | 1.512 |
| C8-C9 | 1.490 |
| C4-C10 | 1.534 |
| C10-C11 | 1.526 |
| C11-C12 | 1.527 |
| C12-N13 | 1.459 |
| N13-C14 | 1.451 |
| C14-C4 | 1.545 |
| C9-C7 | 1.517 |

| angle | value (degrees) |
| --- | --- |
| F1-C2-F3 | 106.2 |
| F1-C2-C4 | 110.4 |
| F3-C2-C4 | 111.9 |
| C2-C4-N5 | 108.2 |
| C2-C4-C10 | 112.5 |
| C2-C4-C14 | 107.8 |
| N5-C4-C10 | 116.2 |
| N5-C4-C14 | 104.4 |
| C10-C4-C14 | 107.1 |
| C4-N5-C6 | 125.1 |
| N5-C6-C7 | 133.5 |
| C6-C7-C8 | 116.0 |
| C6-C7-C9 | 115.8 |
| C8-C7-C9 | 58.9 |

**FC(F)[C@@]1(OC(F)(F)F)CCCN1**

| bond | length (Å) |
| --- | --- |
| F1-C2 | 1.354 |
| C2-F3 | 1.357 |
| C2-C4 | 1.528 |
| C4-O5 | 1.458 |
| O5-C6 | 1.340 |
| C6-F7 | 1.338 |
| C6-F8 | 1.330 |
| C6-F9 | 1.328 |
| C4-C10 | 1.537 |
| C10-C11 | 1.531 |
| C11-C12 | 1.522 |
| C12-N13 | 1.462 |
| N13-C4 | 1.419 |

| angle | value (degrees) |
| --- | --- |
| F1-C2-F3 | 106.8 |
| F1-C2-C4 | 109.5 |
| F3-C2-C4 | 108.9 |
| C2-C4-O5 | 99.8 |
| C2-C4-C10 | 112.4 |
| C2-C4-N13 | 113.2 |
| O5-C4-C10 | 112.5 |
| O5-C4-N13 | 113.5 |
| C10-C4-N13 | 105.7 |
| C4-O5-C6 | 120.0 |
| O5-C6-F7 | 113.2 |
| O5-C6-F8 | 113.5 |
| O5-C6-F9 | 107.4 |
| F7-C6-F8 | 107.4 |